Reaction energies (calculated, isolated molecules, 298.15 K, ±0.7 kcal/mol)

reaction: heat of reaction (kcal/mol)
- NC(=O)C=COP(=O)(O)O + O -> NC(=O)CC(O)OP(=O)(O)O: -18.1
- C=CC(c1ccccc1)C1CCC1 + Cl -> ClCCC(c1ccccc1)C1CCC1: -16.4